Conformers (computed, gas phase, atoms numbered as in the SMILES, hydrogens last, machine-learned potential, ±0.004 eV)

CC(=O)Nc1ccc(N)cc1:

| conformer | shape | energy above the lowest (eV) |
| --- | --- | --- |
| 1 | C1-C2-N4-C5 -175°; C2-N4-C5-C6 -6°; C7-C8-N9-H18 26° | 0.000 |
| 2 | C1-C2-N4-C5 2°; C2-N4-C5-C6 113°; C7-C8-N9-H18 -157° | 0.068 |

CC(=O)Nc1ccc([N+](=O)[O-])cc1:

| conformer | shape | energy above the lowest (eV) |
| --- | --- | --- |
| 1 | C1-C2-N4-C5 -178°; C2-N4-C5-C6 179°; C7-C8-N9-O10 180° | 0.000 |
| 2 | C1-C2-N4-C5 0°; C2-N4-C5-C6 -180°; C7-C8-N9-O10 1° | 0.176 |